Acidities (computed, isolated molecules, 298.15 K, machine-learned potential, ±0.02 eV)

**C#Cc1cc2ccc(OC)cc2o1**

ion formed,atom,deprotonation enthalpy (eV)
[C-]#Cc1cc2ccc(OC)cc2o1,C,15.785

**C#Cc1cc2ccc(SC)cc2o1**

ion formed,atom,deprotonation enthalpy (eV)
[C-]#Cc1cc2ccc(SC)cc2o1,C,15.648

**C#Cc1cc2ccc([N+](=O)[O-])cc2o1**

ion formed,atom,deprotonation enthalpy (eV)
[C-]#Cc1cc2ccc([N+](=O)[O-])cc2o1,C,15.285

**C#Cc1ccc2cc(-c3ccccc3)oc2c1**

ion formed,atom,deprotonation enthalpy (eV)
[C-]#Cc1ccc2cc(-c3ccccc3)oc2c1,C,15.992

**C#Cc1ccc2cc(Br)oc2c1**

ion formed,atom,deprotonation enthalpy (eV)
[C-]#Cc1ccc2cc(Br)oc2c1,C,15.937

**C#Cc1ccc2cc(C#C)oc2c1**

ion formed,atom,deprotonation enthalpy (eV)
[C-]#Cc1cc2ccc(C#C)cc2o1,C,15.578
[C-]#Cc1ccc2cc(C#C)oc2c1,C,15.935

**C#Cc1ccc2cc(C#N)oc2c1**

ion formed,atom,deprotonation enthalpy (eV)
[C-]#Cc1ccc2cc(C#N)oc2c1,C,15.687

**C#Cc1ccc2cc(C(=O)O)oc2c1**

ion formed,atom,deprotonation enthalpy (eV)
C#Cc1ccc2cc(C(=O)[O-])oc2c1,O,14.397
[C-]#Cc1ccc2cc(C(=O)O)oc2c1,C,15.734